## Bond dissociation enthalpy by substituent (computed, gas phase, 298.15 K, ±1.9 kJ/mol)

substituent,molecule,product,bond dissociation enthalpy (kJ/mol)
trimethylsilyl,COCCCC[Si](C)(C)C,[CH2]COC + [CH2]C[Si](C)(C)C,365
2-oxopropyl,COCCCCCC(C)=O,[CH2]COC + [CH2]CCC(C)=O,375
dimethylamino,COCCCCN(C)C,[CH2]COC + [CH2]CN(C)C,377
benzyl,COCCCCCc1ccccc1,[CH2]COC + [CH2]CCc1ccccc1,377
chloro,COCCCCCl,[CH2]COC + [CH2]CCl,378
trifluoromethyl,COCCCCC(F)(F)F,[CH2]COC + [CH2]CC(F)(F)F,381
ethynyl,C#CCCCCOC,C#CC[CH2] + [CH2]COC,382
cyano,COCCCCC#N,[CH2]COC + [CH2]CC#N,385

substituent,molecule,product,bond dissociation enthalpy (kJ/mol)
4-cyanophenyl,N#CCNC(C(=O)O)c1ccc(C#N)cc1,N#CCN[CH]c1ccc(C#N)cc1 + O=[C]O,301
carbamoyl,N#CCNC(C(N)=O)C(=O)O,N#CCN[CH]C(N)=O + O=[C]O,326
methylthio,CSC(NCC#N)C(=O)O,CS[CH]NCC#N + O=[C]O,341
fluoromethyl,N#CCNC(CF)C(=O)O,N#CCN[CH]CF + O=[C]O,348
aminomethyl,N#CCNC(CN)C(=O)O,N#CCN[CH]CN + O=[C]O,352
H,N#CCNCC(=O)O,[CH2]NCC#N + O=[C]O,360

substituent,molecule,product,bond dissociation enthalpy (kJ/mol)
cyclopropyl,O=CCC#CCC1CC1,O=C[CH]C#CCC1CC1 + [H],341
methyl,CCC#CCC=O,CCC#C[CH]C=O + [H],342
phenyl,O=CCC#CCc1ccccc1,O=C[CH]C#CCc1ccccc1 + [H],342
aminomethyl,NCCC#CCC=O,NCCC#C[CH]C=O + [H],345
hydroxy,O=CCC#CCO,O=C[CH]C#CCO + [H],345
chloro,O=CCC#CCCl,O=C[CH]C#CCCl + [H],347
carbamoyl,NC(=O)CC#CCC=O,NC(=O)CC#C[CH]C=O + [H],347
cyano,N#CCC#CCC=O,N#CCC#C[CH]C=O + [H],349